Isomers (calculated, isolated molecules, 298.15 K)

**C13H17NO3 (±0.3 kcal/mol)**

{"isomer": "COc1ccc([C@@H]2CC[C@H]([N+](=O)[O-])CC2)cc1", "delta_h_relative_to_the_lowest_isomer_listed_kcal_per_mol": 2.5}
{"isomer": "COc1ccc([C@@H]2CC[C@@H]([N+](=O)[O-])CC2)cc1", "delta_h_relative_to_the_lowest_isomer_listed_kcal_per_mol": 0.0}

**C9H14N2O (±0.2 kcal/mol)**

{"isomer": "CN(C)[C@H]1C[C@@H](C#N)CCC1=O", "delta_h_relative_to_the_lowest_isomer_listed_kcal_per_mol": 1.9}
{"isomer": "CN(C)[C@H]1C[C@H](C#N)CCC1=O", "delta_h_relative_to_the_lowest_isomer_listed_kcal_per_mol": 0.0}

**C14H18O3 (±0.7 kcal/mol)**

{"isomer": "CC(=O)C[C@H](C)OC(=O)Cc1ccc(C)cc1", "delta_h_relative_to_the_lowest_isomer_listed_kcal_per_mol": 0.0}
{"isomer": "C[C@H](C[C@H]1CO1)OC(=O)CCc1ccccc1", "delta_h_relative_to_the_lowest_isomer_listed_kcal_per_mol": 30.5}
{"isomer": "C[C@H](COc1ccccc1)OC(=O)CC1CC1", "delta_h_relative_to_the_lowest_isomer_listed_kcal_per_mol": 34.6}
{"isomer": "C=CC[C@H](C)OC(=O)Cc1ccc(OC)cc1", "delta_h_relative_to_the_lowest_isomer_listed_kcal_per_mol": 28.4}

**C14H27F3N2OSSi (±0.3 kcal/mol)**

{"isomer": "C[Si](C)(C)[C@H]1C[C@@H](C(F)(F)F)[C@@H](SC2CCOCC2)[C@H]1NN", "delta_h_relative_to_the_lowest_isomer_listed_kcal_per_mol": 2.8}
{"isomer": "C[Si](C)(C)[C@H]1C[C@H](C(F)(F)F)[C@H](SC2CCOCC2)[C@@H]1NN", "delta_h_relative_to_the_lowest_isomer_listed_kcal_per_mol": 5.4}
{"isomer": "C[Si](C)(C)[C@H]1C[C@@H](C(F)(F)F)[C@H](SC2CCOCC2)[C@@H]1NN", "delta_h_relative_to_the_lowest_isomer_listed_kcal_per_mol": 0.0}
{"isomer": "C[Si](C)(C)[C@H]1C[C@H](C(F)(F)F)[C@@H](SC2CCOCC2)[C@H]1NN", "delta_h_relative_to_the_lowest_isomer_listed_kcal_per_mol": 0.2}

**C17H23NO3 (±0.3 kcal/mol)**

{"isomer": "CC(=O)Nc1cccc([C@H](C)[C@@H]2COC[C@@H](C)C2)c1C=O", "delta_h_relative_to_the_lowest_isomer_listed_kcal_per_mol": 0.0}
{"isomer": "CC(=O)Nc1cccc([C@H](C)[C@H]2COC[C@@H](C)C2)c1C=O", "delta_h_relative_to_the_lowest_isomer_listed_kcal_per_mol": 1.1}
{"isomer": "CC(=O)Nc1cccc([C@H](C)[C@@H]2COC[C@H](C)C2)c1C=O", "delta_h_relative_to_the_lowest_isomer_listed_kcal_per_mol": 1.5}
{"isomer": "CC(=O)Nc1cccc([C@H](C)[C@H]2COC[C@H](C)C2)c1C=O", "delta_h_relative_to_the_lowest_isomer_listed_kcal_per_mol": 0.4}

**C14H20O (±0.2 kcal/mol)**

{"isomer": "CC(C)(C)[C@H]1CC[C@@H]1Oc1ccccc1", "delta_h_relative_to_the_lowest_isomer_listed_kcal_per_mol": 0.0}
{"isomer": "CC(C)(C)[C@H]1CC[C@H]1Oc1ccccc1", "delta_h_relative_to_the_lowest_isomer_listed_kcal_per_mol": 3.0}

**C6H9NO4S (±0.2 kcal/mol)**

{"isomer": "CC(=O)O[C@](O)(C#N)C[S@@](C)=O", "delta_h_relative_to_the_lowest_isomer_listed_kcal_per_mol": 0.0}
{"isomer": "CC(=O)O[C@](O)(C#N)C[S@](C)=O", "delta_h_relative_to_the_lowest_isomer_listed_kcal_per_mol": 1.3}

**C17H25BrN2S (±0.3 kcal/mol)**

{"isomer": "CN(C)c1cccc(Br)c1N[C@H]1CC[C@H]2CCCS[C@H]2C1", "delta_h_relative_to_the_lowest_isomer_listed_kcal_per_mol": 3.1}
{"isomer": "CN(C)c1cccc(Br)c1N[C@H]1CC[C@H]2CCCS[C@@H]2C1", "delta_h_relative_to_the_lowest_isomer_listed_kcal_per_mol": 0.0}
{"isomer": "CN(C)c1cccc(Br)c1N[C@H]1CC[C@@H]2CCCS[C@H]2C1", "delta_h_relative_to_the_lowest_isomer_listed_kcal_per_mol": 4.1}
{"isomer": "CN(C)c1cccc(Br)c1N[C@H]1CC[C@@H]2CCCS[C@@H]2C1", "delta_h_relative_to_the_lowest_isomer_listed_kcal_per_mol": 5.3}